## Conformers, computed (isolated molecules, atoms numbered as in the SMILES, hydrogens last, from a machine-learned potential, ±0.4 kJ/mol)

### CN(C)[C@H]1CC[C@H]2CC[C@H]2O1

| conformer | shape | ΔE (kJ/mol) |
| --- | --- | --- |
| 1 | C1-N2-C4-C5 -61° | 0.0 |
| 2 | C1-N2-C4-C5 165° | 7.8 |
| 3 | C1-N2-C4-C5 -60° | 9.9 |
| 4 | C1-N2-C4-C5 -180° | 10.0 |
| 5 | C1-N2-C4-C5 59° | 14.4 |

### CN(C)[C@H]1CC[C@H]2CC[C@@H]2O1

| conformer | shape | ΔE (kJ/mol) |
| --- | --- | --- |
| 1 | C1-N2-C4-C5 174°; N2 on C4 axial; C8 on C7 equatorial; C9 on C10 equatorial | 0.0 |
| 2 | C1-N2-C4-C5 171° | 6.4 |
| 3 | C1-N2-C4-C5 -58° | 9.1 |
| 4 | C1-N2-C4-C5 -56° | 17.6 |

### CN(C)[C@H]1CC[C@@H]2CC[C@@H]2O1

| conformer | shape | ΔE (kJ/mol) |
| --- | --- | --- |
| 1 | C1-N2-C4-C5 170° | 0.0 |
| 2 | C1-N2-C4-C5 56° | 2.3 |
| 3 | C1-N2-C4-C5 178° | 9.0 |
| 4 | C1-N2-C4-C5 -70° | 10.3 |
| 5 | C1-N2-C4-C5 -178° | 11.7 |

### CN(C)[C@H]1CC[C@H]2CCCC[C@H]21

| conformer | shape | ΔE (kJ/mol) |
| --- | --- | --- |
| 1 | C1-N2-C4-C5 179°; C6 on C7 axial; C4 on C12 equatorial | 0.0 |
| 2 | C1-N2-C4-C5 176° | 17.5 |
| 3 | C1-N2-C4-C5 -54°; C6 on C7 axial; C4 on C12 equatorial | 18.5 |
| 4 | C1-N2-C4-C5 156° | 29.2 |
| 5 | C1-N2-C4-C5 92° | 32.2 |

### CN(C)[C@H]1CC[C@@H]2CCCC[C@H]21

| conformer | shape | ΔE (kJ/mol) |
| --- | --- | --- |
| 1 | C1-N2-C4-C5 -54°; C6 on C7 equatorial; C4 on C12 equatorial | 0.0 |
| 2 | C1-N2-C4-C5 162°; C6 on C7 equatorial; C4 on C12 equatorial | 4.7 |
| 3 | C1-N2-C4-C5 170°; C6 on C7 equatorial; C4 on C12 equatorial | 7.0 |
| 4 | C1-N2-C4-C5 69° | 22.6 |
| 5 | C1-N2-C4-C5 -66° | 31.6 |

### CN(C)[C@H]1CC[C@@H]2CCCC[C@@H]21

| conformer | shape | ΔE (kJ/mol) |
| --- | --- | --- |
| 1 | C1-N2-C4-C5 55°; C6 on C7 axial; C4 on C12 equatorial | 0.0 |
| 2 | C1-N2-C4-C5 165°; C6 on C7 axial; C4 on C12 equatorial | 3.4 |
| 3 | C1-N2-C4-C5 -61°; C6 on C7 axial; C4 on C12 equatorial | 4.6 |
| 4 | C1-N2-C4-C5 56° | 8.1 |
| 5 | C1-N2-C4-C5 -79°; C6 on C7 equatorial; C4 on C12 axial | 8.9 |